## Electron affinities of radicals (calculated, isolated molecules, 298.15 K, ±0.6 kcal/mol)

| radical | anion | electron affinity (kcal/mol) |
| --- | --- | --- |
| CC(=O)NC1CCN([NH])C(=O)C1 | CC(=O)NC1CCN([NH-])C(=O)C1 | 26.9 |
| CC(=O)NC1CCN([O])C(=O)C1 | CC(=O)NC1CCN([O-])C(=O)C1 | 39.5 |
| [CH2]C(=O)NC1CCN(OC(C)=O)C(=O)C1 | [CH2-]C(=O)NC1CCN(OC(C)=O)C(=O)C1 | 40.4 |
| [CH2]C(=O)NC1CCN(N(C)C)C(=O)C1 | [CH2-]C(=O)NC1CCN(N(C)C)C(=O)C1 | 42.8 |
| [CH2]C(=O)NC1CCN(N)C(=O)C1 | [CH2-]C(=O)NC1CCN(N)C(=O)C1 | 43.4 |
| [CH2]C(=O)NC1CCN(O)C(=O)C1 | [CH2-]C(=O)NC1CCN(O)C(=O)C1 | 45.0 |
| CC(=O)NC1[CH]C(=O)N(N(C)C)CC1 | CC(=O)NC1[CH-]C(=O)N(N(C)C)CC1 | 46.2 |
| [CH2]C(=O)NN1CCC(C(=O)O)CC1=O | [CH2-]C(=O)NN1CCC(C(=O)O)CC1=O | 46.8 |
| CC(=O)NC1[CH]C(=O)N(N)CC1 | CC(=O)NC1[CH-]C(=O)N(N)CC1 | 48.2 |
| [CH2]C(=O)NC1CCN([N+](=O)[O-])C(=O)C1 | [CH2-]C(=O)NC1CCN([N+](=O)[O-])C(=O)C1 | 49.3 |
| CC(=O)NN1CC[C](C(=O)O)CC1=O | CC(=O)NN1CC[C-](C(=O)O)CC1=O | 50.4 |
| CC(=O)NN1CCC(C(=O)O)[CH]C1=O | CC(=O)NN1CCC(C(=O)O)[CH-]C1=O | 51.5 |
| CC(=O)NC1[CH]C(=O)N(O)CC1 | CC(=O)NC1[CH-]C(=O)N(O)CC1 | 52.8 |
| CC(=O)NC1[CH]C(=O)N(OC(C)=O)CC1 | CC(=O)NC1[CH-]C(=O)N(OC(C)=O)CC1 | 53.0 |
| [CH2]C(=O)ON1CCC(NC(C)=O)CC1=O | [CH2-]C(=O)ON1CCC(NC(C)=O)CC1=O | 61.6 |
| CC(=O)NC1[CH]C(=O)N([N+](=O)[O-])CC1 | CC(=O)NC1[CH-]C(=O)N([N+](=O)[O-])CC1 | 63.8 |
| CC(=O)[N]C1CCN(N(C)C)C(=O)C1 | CC(=O)[N-]C1CCN(N(C)C)C(=O)C1 | 71.5 |
| CC(=O)[N]C1CCN(N)C(=O)C1 | CC(=O)[N-]C1CCN(N)C(=O)C1 | 71.6 |
| CC(=O)[N]C1CCN(OC(C)=O)C(=O)C1 | CC(=O)[N-]C1CCN(OC(C)=O)C(=O)C1 | 72.6 |
| CC(=O)[N]N1CCC(C(=O)O)CC1=O | CC(=O)[N-]N1CCC(C(=O)O)CC1=O | 72.8 |
| CC(=O)[N]C1CCN(O)C(=O)C1 | CC(=O)[N-]C1CCN(O)C(=O)C1 | 74.7 |
| CC(=O)[N]C1CCN([N+](=O)[O-])C(=O)C1 | CC(=O)[N-]C1CCN([N+](=O)[O-])C(=O)C1 | 79.9 |
| CC(=O)NN1CCC(C([O])=O)CC1=O | CC(=O)NN1CCC(C(=O)[O-])CC1=O | 93.6 |